Binding of pairs of molecules (calculated, isolated molecules, best geometry found, against the relaxed molecules far apart, ±0.4 kJ/mol):

{"pair": "COC=N with CCO", "energy_gained_on_contact_kj_per_mol": 31.2, "closest_contact": "N···H 1.95 Å"}
{"pair": "c1cnc[nH]1 with ClCl", "energy_gained_on_contact_kj_per_mol": 24.9, "closest_contact": "N···Cl 2.56 Å"}
{"pair": "O=C[C@@H](Br)C[SiH3] with CNC(C)=O", "energy_gained_on_contact_kj_per_mol": 39.9, "closest_contact": "H···O 2.39 Å"}
{"pair": "CC1=C[C@@H]1CN with CO", "energy_gained_on_contact_kj_per_mol": 34.2, "closest_contact": "N···H 1.93 Å"}
{"pair": "ClCC1CCC1 with CCl", "energy_gained_on_contact_kj_per_mol": 15.0, "closest_contact": "H···H 2.64 Å"}
{"pair": "C=C(O)C1CC1 with N", "energy_gained_on_contact_kj_per_mol": 36.4, "closest_contact": "H···N 1.89 Å"}
{"pair": "Fc1ccccc1 with CS(C)(=O)=O", "energy_gained_on_contact_kj_per_mol": 21.2, "closest_contact": "F···H 2.47 Å"}
{"pair": "O=CC1=CCC1 with c1cc[nH]c1", "energy_gained_on_contact_kj_per_mol": 31.9, "closest_contact": "O···H 2.02 Å"}